Conformers (computed, gas phase, atoms numbered as in the SMILES, hydrogens last, machine-learned potential, ±0.004 eV)

**O=C(Nc1cnncn1)N[C@]12CCCCC[C@H]1OCCCC2**

| conformer | shape | energy above the lowest (eV) |
| --- | --- | --- |
| 1 | O1-C2-N3-C4 -174°; C2-N3-C4-C5 175°; O1-C2-N10-C11 1°; C2-N10-C11-C12 178°; hydrogen bond N10-H···N9 1.93 Å | 0.000 |
| 2 | O1-C2-N3-C4 -176°; C2-N3-C4-C5 179°; O1-C2-N10-C11 3°; C2-N10-C11-C12 -174°; hydrogen bond N10-H···N9 1.94 Å | 0.007 |
| 3 | O1-C2-N3-C4 -180°; C2-N3-C4-C5 180°; O1-C2-N10-C11 3°; C2-N10-C11-C12 -59°; hydrogen bond N10-H···N9 1.92 Å | 0.072 |
| 4 | O1-C2-N3-C4 -3°; C2-N3-C4-C5 2°; O1-C2-N10-C11 -2°; C2-N10-C11-C12 177° | 0.112 |
| 5 | O1-C2-N3-C4 1°; C2-N3-C4-C5 -7°; O1-C2-N10-C11 9°; C2-N10-C11-C12 -67° | 0.170 |

**O=C(Nc1cnncn1)N[C@]12CCCCC[C@@H]1OCCCC2**

| conformer | shape | energy above the lowest (eV) |
| --- | --- | --- |
| 1 | O1-C2-N3-C4 -176°; C2-N3-C4-C5 179°; O1-C2-N10-C11 7°; C2-N10-C11-C12 -55°; hydrogen bond N10-H···N9 1.95 Å | 0.000 |
| 2 | O1-C2-N3-C4 -2°; C2-N3-C4-C5 -7°; O1-C2-N10-C11 8°; C2-N10-C11-C12 -58°; hydrogen bond N10-H···O18 2.03 Å | 0.057 |
| 3 | O1-C2-N3-C4 -1°; C2-N3-C4-C5 -5°; O1-C2-N10-C11 9°; C2-N10-C11-C12 -55°; hydrogen bond N10-H···O18 2.06 Å | 0.066 |
| 4 | O1-C2-N3-C4 -178°; C2-N3-C4-C5 180°; O1-C2-N10-C11 5°; C2-N10-C11-C12 -56°; hydrogen bond N10-H···N9 1.95 Å | 0.075 |
| 5 | O1-C2-N3-C4 0°; C2-N3-C4-C5 -1°; O1-C2-N10-C11 13°; C2-N10-C11-C12 -58°; hydrogen bond N10-H···O18 2.16 Å | 0.113 |

**c1cc(C[C@H]2CCC[C@@H]3CCOC[C@H]3CC2)ncn1**

| conformer | shape | energy above the lowest (eV) |
| --- | --- | --- |
| 1 | C2-C3-C4-C5 -116°; C3-C4-C5-C6 58°; C8 on C9 equatorial; C15 on C14 equatorial | 0.000 |
| 2 | C2-C3-C4-C5 -74°; C3-C4-C5-C6 172°; C8 on C9 equatorial; C15 on C14 equatorial | 0.003 |
| 3 | C2-C3-C4-C5 -114°; C3-C4-C5-C6 61° | 0.007 |
| 4 | C2-C3-C4-C5 -87°; C3-C4-C5-C6 -59° | 0.038 |
| 5 | C2-C3-C4-C5 -118°; C3-C4-C5-C6 65° | 0.083 |

**CC(C)(C)[C@H]1C[C@H](c2ccccc2)CC[C@H]1F**

| conformer | shape | energy above the lowest (eV) |
| --- | --- | --- |
| 1 | C1-C2-C5-C6 -168°; C6-C7-C8-C9 -133°; C2 on C5 equatorial; C8 on C7 axial; F17 on C16 axial | 0.000 |
| 2 | C1-C2-C5-C6 74°; C6-C7-C8-C9 10°; C2 on C5 equatorial; C8 on C7 axial; F17 on C16 axial | 0.001 |
| 3 | C1-C2-C5-C6 -72°; C6-C7-C8-C9 -65° | 0.131 |
| 4 | C1-C2-C5-C6 167°; C6-C7-C8-C9 -87° | 0.142 |